Computed geometry (gas phase, Å, at the energy minimum):

38
C15H19ClN2S
C -1.491 0.061 -1.989
C 1.414 -0.058 0.688
C -0.719 0.119 -0.649
C 2.953 -0.191 0.741
C 0.779 -0.138 -0.695
S 3.855 -1.047 4.411
C -2.665 -0.620 -1.249
C -1.683 -0.967 -0.107
C 2.223 -1.413 4.048
N 4.253 -0.464 2.921
H -1.262 -1.966 -0.224
N -4.587 0.882 -1.886
H -3.300 1.197 -0.291
H 1.191 4.382 -0.496
H -3.121 -1.467 -1.763
H -1.690 1.004 -2.499
H 3.483 0.693 0.403
H -0.076 -0.764 2.147
H 1.557 -1.833 4.785
Cl 3.548 -1.553 -0.288
C 0.884 -1.068 1.739
C 1.355 2.239 -1.222
H 2.500 0.583 -1.799
H -2.058 -0.857 0.910
H -4.406 -0.145 -0.094
H 0.981 0.759 -2.647
C 3.177 -0.549 2.174
H 0.946 -1.141 -1.099
C 1.265 3.375 -0.827
H -1.008 -0.623 -2.688
C -3.753 0.351 -0.815
H -5.053 0.126 -2.371
C 1.450 0.849 -1.667
C 1.995 -1.072 2.746
H -0.904 1.074 -0.153
H 0.764 -2.058 1.293
H 1.223 0.946 1.085
H -4.016 1.356 -2.574
SMILES: C#CC[C@H]([C@@H]1C[C@@H](CN)C1)[C@H]1Cc2csnc2[C@H]1Cl

37
C13H18N2O4
O 1.321 2.188 1.273
H 1.441 -0.480 1.466
H 2.309 -0.670 -1.430
H -0.418 3.909 1.346
C -0.135 -0.339 -2.307
H -1.840 -1.417 1.787
O -0.572 -0.038 0.016
C 0.997 2.160 0.106
H -2.232 -0.512 -1.089
O -2.626 0.905 0.389
H 0.930 -2.930 0.744
H 3.706 -3.999 0.787
H -3.151 -1.976 0.721
C -0.120 3.026 -0.440
C 2.806 -1.916 0.757
N -0.978 3.635 0.548
H -1.623 2.928 0.877
H -0.895 -2.493 -1.304
N -0.432 -0.082 -3.395
C -3.361 0.152 1.394
H 2.996 0.142 0.995
H 1.437 1.559 -1.916
C 3.273 -3.029 0.765
C 2.225 -0.575 0.718
O 0.027 -2.751 0.462
H -0.717 2.437 -1.137
C 1.768 1.321 -0.904
C 0.064 -2.250 -0.845
H -4.421 0.124 1.154
C -2.575 -1.117 1.050
H 2.818 1.608 -0.825
C 1.679 -0.197 -0.674
C 0.244 -0.712 -0.918
H 0.374 3.795 -1.048
C -1.957 -0.261 -0.060
H -3.210 0.570 2.386
H 0.847 -2.714 -1.450
SMILES: C#CC[C@H](CC(=O)CN)[C@@](C#N)(CO)O[C@H]1CCO1